**Conformers (computed, isolated molecules, atoms numbered as in the SMILES, hydrogens last, ±0.4 kJ/mol)**

CN(C)[C@H]1CCC[C@H]2CCC[C@H]2C1:

{"conformer": "1", "shape": "C1-N2-C4-C5 -74°", "delta_e_kj_per_mol": 0.00}
{"conformer": "2", "shape": "C1-N2-C4-C5 69°", "delta_e_kj_per_mol": 0.27}
{"conformer": "3", "shape": "C1-N2-C4-C5 176°", "delta_e_kj_per_mol": 3.78}
{"conformer": "4", "shape": "C1-N2-C4-C5 38°", "delta_e_kj_per_mol": 5.79}
{"conformer": "5", "shape": "C1-N2-C4-C5 156°", "delta_e_kj_per_mol": 6.74}

CN(C)[C@H]1CCC[C@@H]2CCC[C@H]2C1:

{"conformer": "1", "shape": "C1-N2-C4-C5 73°", "delta_e_kj_per_mol": 0.00}
{"conformer": "2", "shape": "C1-N2-C4-C5 -68°", "delta_e_kj_per_mol": 0.65}
{"conformer": "3", "shape": "C1-N2-C4-C5 74°", "delta_e_kj_per_mol": 0.92}
{"conformer": "4", "shape": "C1-N2-C4-C5 165°", "delta_e_kj_per_mol": 1.59}